# Bond strengths (computed, isolated molecules, 298.15 K, ±1.9 kJ/mol)

## COC(=O)CC(O)[Si](C)(C)C

bond,radicals formed,bond dissociation enthalpy (kJ/mol)
C-C,[CH2]C(=O)OC + C[Si](C)(C)[CH]O,334
C-Si,COC(=O)C[CH]O + C[Si](C)C,344
C-H,COC(=O)C[C](O)[Si](C)(C)C + [H],372
C-O,[CH3] + C[Si](C)(C)C(O)CC([O])=O,372
C-H,COC(=O)[CH]C(O)[Si](C)(C)C + [H],383
C-O,COC(=O)C[CH][Si](C)(C)C + [OH],383
C-Si,COC(=O)CC(O)[Si](C)C + [CH3],389
C-C,CO[C]=O + [CH2]C(O)[Si](C)(C)C,392
O-H,COC(=O)CC([O])[Si](C)(C)C + [H],407
C-H,[CH2]OC(=O)CC(O)[Si](C)(C)C + [H],417
C-H,[CH2][Si](C)(C)C(O)CC(=O)OC + [H],422
C-O,C[O] + C[Si](C)(C)C(O)C[C]=O,422

## COC(=O)CC(O)c1ccc(C)cc1

bond,radicals formed,bond dissociation enthalpy (kJ/mol)
C-C,[CH2]C(=O)OC + Cc1ccc([CH]O)cc1,308
C-H,COC(=O)C[C](O)c1ccc(C)cc1 + [H],350
C-O,COC(=O)C[CH]c1ccc(C)cc1 + [OH],358
C-H,[CH2]c1ccc(C(O)CC(=O)OC)cc1 + [H],374
C-O,[CH3] + Cc1ccc(C(O)CC([O])=O)cc1,375
C-H,COC(=O)[CH]C(O)c1ccc(C)cc1 + [H],405
C-C,CO[C]=O + [CH2]C(O)c1ccc(C)cc1,406
C-C,COC(=O)C[CH]O + Cc1cc[c]cc1,414
C-H,[CH2]OC(=O)CC(O)c1ccc(C)cc1 + [H],417
C-O,C[O] + Cc1ccc(C(O)C[C]=O)cc1,424
C-C,COC(=O)CC(O)c1cc[c]cc1 + [CH3],432
O-H,COC(=O)CC([O])c1ccc(C)cc1 + [H],456
C-H,COC(=O)CC(O)c1[c]cc(C)cc1 + [H],469
C-H,COC(=O)CC(O)c1c[c]c(C)cc1 + [H],471

## COC(=O)CCO

bond,radicals formed,bond dissociation enthalpy (kJ/mol)
C-C,[CH2]C(=O)OC + [CH2]O,357
C-O,[CH3] + [O]C(=O)CCO,374
C-H,COC(=O)C[CH]O + [H],397
C-C,CO[C]=O + [CH2]CO,403
C-H,COC(=O)[CH]CO + [H],403
C-O,[CH2]CC(=O)OC + [OH],404
C-H,[CH2]OC(=O)CCO + [H],417
C-O,C[O] + O=[C]CCO,425
O-H,COC(=O)CC[O] + [H],451

## COC(O)CC(C)C

bond,radicals formed,bond dissociation enthalpy (kJ/mol)
C-O,[CH3] + CC(C)CC([O])O,348
C-C,C[CH]CC(O)OC + [CH3],368
C-C,[CH2]C(O)OC + C[CH]C,372
C-C,CO[CH]O + [CH2]C(C)C,373
C-O,C[O] + CC(C)C[CH]O,379
C-H,COC(O)C[C](C)C + [H],404
C-H,CO[C](O)CC(C)C + [H],407
C-H,[CH2]OC(O)CC(C)C + [H],411
C-O,CO[CH]CC(C)C + [OH],414
C-H,COC(O)[CH]C(C)C + [H],420
C-H,[CH2]C(C)CC(O)OC + [H],427
O-H,COC([O])CC(C)C + [H],441

## COC(O)CC1CC1

bond,radicals formed,bond dissociation enthalpy (kJ/mol)
C-O,[CH3] + [O]C(O)CC1CC1,349
C-C,CO[CH]O + [CH2]C1CC1,364
C-O,C[O] + O[CH]CC1CC1,379
C-H,[CH2]OC(O)CC1CC1 + [H],406
C-H,CO[C](O)CC1CC1 + [H],408
C-H,COC(O)[CH]C1CC1 + [H],411
C-O,CO[CH]CC1CC1 + [OH],419
C-C,[CH2]C(O)OC + [CH]1CC1,419
O-H,COC([O])CC1CC1 + [H],443
C-H,COC(O)C[C]1CC1 + [H],446
C-H,COC(O)CC1[CH]C1 + [H],456

## COC(O)CCC#N

bond,radicals formed,bond dissociation enthalpy (kJ/mol)
C-O,[CH3] + N#CCCC([O])O,352
C-C,[CH2]C(O)OC + [CH2]C#N,355
C-O,C[O] + N#CCC[CH]O,379
C-C,CO[CH]O + [CH2]CC#N,380
C-H,COC(O)C[CH]C#N + [H],391
C-H,CO[C](O)CCC#N + [H],403
C-H,[CH2]OC(O)CCC#N + [H],408
C-O,CO[CH]CCC#N + [OH],413
C-H,COC(O)[CH]CC#N + [H],428
O-H,COC([O])CCC#N + [H],443
C-C,[CH2]CC(O)OC + [C]#N,506

## COC(O)CCc1ccccc1

bond,radicals formed,bond dissociation enthalpy (kJ/mol)
C-C,[CH2]C(O)OC + [CH2]c1ccccc1,332
C-O,[CH3] + [O]C(O)CCc1ccccc1,348
C-H,COC(O)C[CH]c1ccccc1 + [H],367
C-C,CO[CH]O + [CH2]Cc1ccccc1,379
C-O,C[O] + O[CH]CCc1ccccc1,380
C-H,CO[C](O)CCc1ccccc1 + [H],405
C-H,[CH2]OC(O)CCc1ccccc1 + [H],408
C-O,CO[CH]CCc1ccccc1 + [OH],416
C-H,COC(O)[CH]Cc1ccccc1 + [H],421
C-C,[CH2]CC(O)OC + [c]1ccccc1,431
O-H,COC([O])CCc1ccccc1 + [H],440
C-H,COC(O)CCc1[c]cccc1 + [H],470
C-H,COC(O)CCc1c[c]ccc1 + [H],471
C-H,COC(O)CCc1cc[c]cc1 + [H],472

## COC(O)CCl

bond,radicals formed,bond dissociation enthalpy (kJ/mol)
C-Cl,[CH2]C(O)OC + [Cl],357
C-O,[CH3] + [O]C(O)CCl,360
C-C,CO[CH]O + [CH2]Cl,366
C-O,C[O] + O[CH]CCl,370
C-H,CO[C](O)CCl + [H],397
C-O,CO[CH]CCl + [OH],405
C-H,[CH2]OC(O)CCl + [H],407
C-H,COC(O)[CH]Cl + [H],418
O-H,COC([O])CCl + [H],453